**Conformers (computed, gas phase, atoms numbered as in the SMILES, hydrogens last, ±0.1 kcal/mol)**

CO[C@@H]1CC[C@H]2CCC[C@@H]2C1

{"conformer": "1", "shape": "C1-O2-C3-C4 -165°; O2 on C3 equatorial; C7 on C6 equatorial; C9 on C10 equatorial", "delta_e_kcal_per_mol": 0.00}
{"conformer": "2", "shape": "C1-O2-C3-C4 -74°; O2 on C3 equatorial; C7 on C6 equatorial; C9 on C10 equatorial", "delta_e_kcal_per_mol": 0.05}
{"conformer": "3", "shape": "C1-O2-C3-C4 71°; O2 on C3 equatorial; C7 on C6 equatorial; C9 on C10 equatorial", "delta_e_kcal_per_mol": 2.01}
{"conformer": "4", "shape": "C1-O2-C3-C4 -66°", "delta_e_kcal_per_mol": 5.18}
{"conformer": "5", "shape": "C1-O2-C3-C4 -159°", "delta_e_kcal_per_mol": 5.48}

CO[C@@H]1CC[C@@H]2CCCC[C@@H]2C1

{"conformer": "1", "shape": "C1-O2-C3-C4 -170°; O2 on C3 axial; C7 on C6 equatorial; C10 on C11 axial; C5 on C6 axial; C12 on C11 equatorial", "delta_e_kcal_per_mol": 0.00}
{"conformer": "2", "shape": "C1-O2-C3-C4 -173°", "delta_e_kcal_per_mol": 4.78}
{"conformer": "3", "shape": "C1-O2-C3-C4 -80°", "delta_e_kcal_per_mol": 4.82}
{"conformer": "4", "shape": "C1-O2-C3-C4 -174°", "delta_e_kcal_per_mol": 7.02}
{"conformer": "5", "shape": "C1-O2-C3-C4 55°", "delta_e_kcal_per_mol": 7.33}

CO[C@@H]1CC[C@@H]2CCCC[C@H]2C1

{"conformer": "1", "shape": "C1-O2-C3-C4 -172°; O2 on C3 axial; C7 on C6 equatorial; C10 on C11 equatorial; C5 on C6 equatorial; C12 on C11 equatorial", "delta_e_kcal_per_mol": 0.00}
{"conformer": "2", "shape": "C1-O2-C3-C4 -76°; O2 on C3 axial; C7 on C6 equatorial; C10 on C11 equatorial; C5 on C6 equatorial; C12 on C11 equatorial", "delta_e_kcal_per_mol": 0.07}
{"conformer": "3", "shape": "C1-O2-C3-C4 -171°", "delta_e_kcal_per_mol": 6.13}
{"conformer": "4", "shape": "C1-O2-C3-C4 -78°", "delta_e_kcal_per_mol": 6.18}
{"conformer": "5", "shape": "C1-O2-C3-C4 75°; O2 on C3 axial; C7 on C6 equatorial; C10 on C11 equatorial; C5 on C6 equatorial; C12 on C11 equatorial", "delta_e_kcal_per_mol": 6.20}

CO[C@@H]1CC[C@H]2CCCC[C@@H]2C1

{"conformer": "1", "shape": "C1-O2-C3-C4 -165°; O2 on C3 equatorial; C7 on C6 equatorial; C10 on C11 equatorial; C5 on C6 equatorial; C12 on C11 equatorial", "delta_e_kcal_per_mol": 0.00}
{"conformer": "2", "shape": "C1-O2-C3-C4 -73°; O2 on C3 equatorial; C7 on C6 equatorial; C10 on C11 equatorial; C5 on C6 equatorial; C12 on C11 equatorial", "delta_e_kcal_per_mol": 0.01}
{"conformer": "3", "shape": "C1-O2-C3-C4 67°; O2 on C3 equatorial; C7 on C6 equatorial; C10 on C11 equatorial; C5 on C6 equatorial; C12 on C11 equatorial", "delta_e_kcal_per_mol": 2.04}
{"conformer": "4", "shape": "C1-O2-C3-C4 57°; O2 on C3 equatorial; C7 on C6 equatorial; C10 on C11 equatorial; C5 on C6 equatorial; C12 on C11 equatorial", "delta_e_kcal_per_mol": 2.06}
{"conformer": "5", "shape": "C1-O2-C3-C4 -68°", "delta_e_kcal_per_mol": 5.72}

CO[C@@H]1CC[C@@H]2CCCN[C@@](OC)([C@@H](O)[C@@H]3CCCN3)[C@@H]2CNC1

{"conformer": "1", "shape": "C1-O2-C3-C4 -153°; N10-C11-O12-C13 -9°; N10-C11-C14-O15 -55°; C11-C14-O15-H45 -61°; C11-C14-C16-C17 -81°", "delta_e_kcal_per_mol": 0.00}
{"conformer": "2", "shape": "C1-O2-C3-C4 -165°; N10-C11-O12-C13 58°; N10-C11-C14-O15 58°; C11-C14-O15-H45 -82°; C11-C14-C16-C17 -174°", "delta_e_kcal_per_mol": 0.17}
{"conformer": "3", "shape": "C1-O2-C3-C4 -153°; N10-C11-O12-C13 -11°; N10-C11-C14-O15 -62°; C11-C14-O15-H45 -54°; C11-C14-C16-C17 -176°; hydrogen bond O15-H···O12 2.08 Å", "delta_e_kcal_per_mol": 0.68}
{"conformer": "4", "shape": "C1-O2-C3-C4 -152°; N10-C11-O12-C13 -2°; N10-C11-C14-O15 -163°; C11-C14-O15-H45 39°; C11-C14-C16-C17 -169°; hydrogen bond N10-H···N20 2.02 Å; hydrogen bond O15-H···O12 1.99 Å", "delta_e_kcal_per_mol": 1.59}
{"conformer": "5", "shape": "C1-O2-C3-C4 -61°; N10-C11-O12-C13 35°; N10-C11-C14-O15 40°; C11-C14-O15-H45 -178°; C11-C14-C16-C17 174°; hydrogen bond N20-H···O12 2.09 Å", "delta_e_kcal_per_mol": 2.86}

CO[C@@H]1CC[C@@H]2CCCN[C@](OC)([C@@H](O)[C@H]3CCCN3)[C@H]2CNC1

{"conformer": "1", "shape": "C1-O2-C3-C4 -76°; N10-C11-O12-C13 -20°; N10-C11-C14-O15 -65°; C11-C14-O15-H45 157°; C11-C14-C16-C17 93°; hydrogen bond O15-H···N20 1.93 Å", "delta_e_kcal_per_mol": 0.00}
{"conformer": "2", "shape": "C1-O2-C3-C4 -166°; N10-C11-O12-C13 -39°; N10-C11-C14-O15 155°; C11-C14-O15-H45 -25°; C11-C14-C16-C17 63°; hydrogen bond O15-H···O12 1.98 Å", "delta_e_kcal_per_mol": 0.17}
{"conformer": "3", "shape": "C1-O2-C3-C4 -150°; N10-C11-O12-C13 -175°; N10-C11-C14-O15 -58°; C11-C14-O15-H45 31°; C11-C14-C16-C17 162°; hydrogen bond N10-H···N20 2.05 Å; hydrogen bond O15-H···N10 2.13 Å", "delta_e_kcal_per_mol": 1.09}
{"conformer": "4", "shape": "C1-O2-C3-C4 -156°; N10-C11-O12-C13 49°; N10-C11-C14-O15 -92°; C11-C14-O15-H45 -74°; C11-C14-C16-C17 60°; hydrogen bond O15-H···N23 1.91 Å", "delta_e_kcal_per_mol": 1.92}
{"conformer": "5", "shape": "C1-O2-C3-C4 -67°; N10-C11-O12-C13 -25°; N10-C11-C14-O15 -71°; C11-C14-O15-H45 153°; C11-C14-C16-C17 93°; hydrogen bond O15-H···N20 1.90 Å", "delta_e_kcal_per_mol": 2.73}